Computed geometry (isolated molecules, Å, at the energy minimum)

16
C4H10FN
C -0.5857 0.7095 1.2137
H -0.0050 0.5092 2.1159
H -1.7155 0.0147 -1.2039
H -0.6639 1.7879 1.0926
H -1.5856 0.2991 1.3543
F 0.8391 -1.9872 -0.8771
C 0.1638 -1.3990 0.1866
N 1.4130 0.7096 -0.1502
H -0.7728 1.5035 -1.3990
H 1.9629 0.5430 0.6844
H -0.2237 -0.0009 -2.1476
H 0.7169 -1.6408 1.0958
H 1.9062 0.2661 -0.9157
H -0.8291 -1.8483 0.2308
C 0.0872 0.1085 -0.0108
C -0.7078 0.4251 -1.2699

Structure: CC(C)(N)CF

17
C4H11NS
H 0.1570 -0.8106 1.9959
H -2.7769 -1.0046 -0.3892
H -0.5300 0.9378 -1.7111
H 1.2246 1.8854 -0.1202
C -0.9798 0.4734 -0.8333
S -2.0171 -0.8682 -1.4808
H 1.5658 1.0490 1.3939
C 0.1175 0.0445 0.1441
H 0.6975 -1.7246 -0.9620
H 0.0432 1.9266 1.2013
H -0.8497 -1.5532 0.9620
N -0.5260 -0.6422 1.2674
C 1.1587 -0.8230 -0.5602
C 0.7757 1.3066 0.6868
H -1.6294 1.2045 -0.3568
H 1.6322 -0.2838 -1.3824
H 1.9366 -1.1177 0.1448

Structure: CC(C)(N)CS

22
C5H13NO2S
H 1.7487 2.3551 -1.3693
S -0.0280 0.8650 -1.7641
H 0.2184 3.1595 -1.8171
H -1.8744 -1.7294 1.2957
H 1.6554 -0.0249 -0.4318
N -0.5169 0.6486 1.2524
H 0.4339 2.5129 -0.1543
H -1.3377 1.0114 0.7794
C 0.6411 -0.3618 -0.6513
H -2.0283 -1.0490 -0.3326
C -1.3447 -1.5300 0.3636
H 0.7089 -1.2609 -1.2644
O -1.4532 0.9468 -1.5821
H -1.0318 -2.4853 -0.0604
C 0.8120 -1.3389 1.6040
C -0.1390 -0.6333 0.6447
H 1.2049 -2.2521 1.1583
H 1.6451 -0.6869 1.8639
H 0.2856 -1.6116 2.5198
C 0.6753 2.3849 -1.2054
H -0.7792 0.4940 2.2179
O 0.5038 0.5858 -3.0668

Structure: CC(C)(N)CS(C)(=O)=O

18
C4H10N2O2
H -1.5700 -0.2573 1.1633
H 1.7011 0.2651 -1.5588
H -1.1979 1.1942 -1.5968
C -0.0268 -0.1591 -0.3692
H -0.6192 -2.1122 -0.2556
H 2.0162 0.3292 0.1748
H 0.8248 -1.8383 0.4311
O 0.3945 -0.8537 2.5679
N 0.2192 0.2573 2.0822
H -1.9502 -0.3861 -1.3438
C -0.7047 0.3541 0.9213
H -0.5731 -0.2345 -2.4386
C 1.2888 0.5719 -0.6005
C -1.0005 0.1269 -1.5058
O 0.7820 1.2773 2.4489
N 0.2423 -1.5897 -0.3592
H -0.9708 1.4031 0.8381
H 1.1445 1.6517 -0.5993

Structure: CC(C)(N)C[N+](=O)[O-]